Relaxed molecules, computed positions (bohr). Atoms in no particular order

{"atoms": ["H", "H", "C", "H", "H", "C", "H", "H", "H", "Si", "H", "H", "H", "C", "C", "H", "H", "C", "C", "H", "C", "H", "C", "H", "H", "H", "C", "H", "H", "H", "C", "H", "C", "H"],
 "positions": [[2.783, 5.369, -1.634], [-6.317, 1.838, 0.707], [3.55, 3.745, 2.037], [-7.665, -0.338, -1.424], [-2.834, -5.161, 2.83], [-5.922, 0.649, -0.93], [4.162, 1.418, -3.535], [2.435, 3.167, 3.673], [0.234, 5.546, 0.486], [-3.317, -1.641, -0.241], [-0.678, 2.377, -2.779], [2.135, -1.478, 3.635], [-2.151, -2.373, -4.735], [2.884, 0.317, -2.348], [4.118, -0.599, 0.097], [-4.683, -2.707, 4.114], [4.566, 5.448, 2.603], [-0.431, 0.157, 0.766], [0.693, 1.896, -1.311], [1.475, -3.535, 1.122], [1.768, 4.329, -0.164], [-1.048, 1.325, 2.362], [1.82, -1.553, 1.599], [6.88, 2.366, 0.116], [5.488, -2.104, -0.227], [-6.015, -4.816, 1.907], [-4.301, -3.78, 2.395], [2.185, -1.278, -3.453], [-1.151, -4.922, -2.835], [-4.357, -4.631, -3.677], [5.423, 1.638, 1.387], [6.381, 1.008, 3.103], [-2.675, -3.568, -3.137], [-5.439, 1.89, -2.505]]}

Bonds of each atom but hydrogen, with their lengths:
C3: H8 2.062, H17 2.062, C21 2.892, C31 2.893
C6: H2 2.061, H4 2.063, Si10 3.536, H34 2.063
Si10: C6 3.536, C18 3.546, C27 3.534, C33 3.537
C14: H7 2.063, C15 2.888, C19 2.893, H28 2.062
C15: C14 2.888, C23 2.906, H25 2.061, C31 2.893
C18: Si10 3.546, C19 2.933, H22 2.072, C23 2.947
C19: H11 2.065, C14 2.893, C18 2.933, C21 2.897
C21: H1 2.067, C3 2.892, H9 2.063, C19 2.897
C23: H12 2.062, C15 2.906, C18 2.947, H20 2.068
C27: H5 2.061, Si10 3.534, H16 2.062, H26 2.061
C31: C3 2.893, C15 2.893, H24 2.066, H32 2.064
C33: Si10 3.537, H13 2.063, H29 2.061, H30 2.062

SMILES: C[Si](C)(C)[C@H]1C[C@@H]2CCC[C@H]1C2

Atoms in the order of the SMILES: C33, Si10, C6, C27, C18, C23, C15, C31, C3, C21, C19, C14


{"atoms": ["H", "H", "C", "S", "H", "F", "F", "H", "O", "C", "H", "C", "F", "O", "C", "H", "H"],
 "positions": [[-3.268, 3.172, 0.609], [3.713, -2.252, 1.04], [2.523, -3.029, -0.443], [-4.33, -0.29, 3.174], [2.276, -5.044, -0.155], [3.543, 2.036, -1.97], [0.476, 4.675, -1.586], [0.117, 0.764, 3.797], [1.165, 1.287, 2.392], [-0.132, 0.608, 0.218], [3.391, -2.701, -2.279], [1.036, 2.237, -1.897], [0.14, 1.528, -4.146], [0.047, -1.962, -0.353], [-2.962, 1.152, 0.398], [-3.905, 0.491, -1.299], [-3.828, -2.673, 2.502]]}

Bonds of each atom but hydrogen, with their lengths:
C3: H2 2.054, H5 2.050, H11 2.057, O14 2.698
S4: C15 3.414, H17 2.526
F6: C12 2.516
F7: C12 2.521
O9: H8 1.829, C10 2.621
C10: O9 2.621, C12 2.914, O14 2.639, C15 2.887
C12: F6 2.516, F7 2.521, C10 2.914, F13 2.523
F13: C12 2.523
O14: C3 2.698, C10 2.639
C15: H1 2.054, S4 3.414, C10 2.887, H16 2.051

SMILES: CO[C@](O)(CS)C(F)(F)F

Atoms in the order of the SMILES: C3, O14, C10, O9, C15, S4, C12, F13, F6, F7


{"atoms": ["H", "N", "H", "C", "H", "O", "C", "H", "H", "C", "H", "B", "O"],
 "positions": [[1.775, -4.296, 1.203], [3.939, -0.429, -3.783], [-1.757, 4.186, 2.396], [0.953, -2.47, 1.666], [-1.292, -2.233, -1.745], [-0.982, 2.567, 2.151], [2.221, -0.736, -2.464], [-0.651, -2.764, 2.916], [2.351, -1.358, 2.68], [0.096, -1.087, -0.731], [-3.089, 4.337, -1.882], [-1.175, 1.591, -0.219], [-2.39, 2.697, -2.193]]}

Bonds of each atom but hydrogen, with their lengths:
N2: C7 2.188
C4: H1 2.055, H8 2.055, H9 2.054, C10 2.897
O6: H3 1.812, B12 2.570
C7: N2 2.188, C10 2.764
C10: C4 2.897, H5 2.066, C7 2.764, B12 3.008
B12: O6 2.570, C10 3.008, O13 2.568
O13: H11 1.810, B12 2.568

Triple bond: N2#C7

C10 [C@H]: H5, C7, B12 anticlockwise seen from C4

SMILES: C[C@H](C#N)B(O)O

Atoms in the order of the SMILES: C4, C10, C7, N2, B12, O6, O13


{"atoms": ["H", "C", "H", "C", "H", "H", "H", "C", "C", "H", "C", "H", "H", "C", "H", "H", "C", "H", "H", "C", "C", "H", "C", "C", "H", "C", "C", "H", "Cl"],
 "positions": [[-3.393, 2.893, -3.866], [-3.264, -1.299, 4.241], [-1.875, 3.134, -7.006], [-2.19, -2.477, -0.748], [4.57, 2.762, -0.959], [6.106, -1.563, -0.403], [1.933, -0.725, -2.53], [0.757, 4.113, -1.08], [0.446, 3.933, -3.873], [2.386, -4.631, 2.801], [-0.954, -0.616, 3.193], [0.421, 0.364, 4.345], [2.116, 4.331, -4.993], [-1.721, 3.286, -4.975], [3.015, 2.7, 1.966], [-1.777, -2.931, -2.699], [-5.048, -2.58, 2.794], [-1.042, 3.793, -0.14], [-6.845, -3.107, 3.608], [-0.391, -1.191, 0.679], [2.768, 2.334, -0.047], [-5.875, -4.167, -0.844], [4.154, -4.034, 1.968], [-4.502, -3.172, 0.295], [5.834, -5.084, 2.462], [2.108, -0.459, -0.485], [4.284, -2.084, 0.383], [-3.67, -0.831, 6.188], [1.647, 7.308, -0.278]]}

Bonds of each atom but hydrogen, with their lengths:
C2: C11 2.627, C17 2.630, H28 2.043
C4: H16 2.045, C20 2.632, C24 2.630
C8: C9 2.816, H18 2.055, C21 2.877, Cl29 3.412
C9: C8 2.816, H13 2.050, C14 2.516
C11: C2 2.627, H12 2.044, C20 2.640
C14: H1 2.044, H3 2.042, C9 2.516
C17: C2 2.630, H19 2.042, C24 2.626
C20: C4 2.632, C11 2.640, C26 2.852
C21: H5 2.064, C8 2.877, H15 2.061, C26 2.903
C23: H10 2.044, H25 2.042, C27 2.516
C24: C4 2.630, C17 2.626, H22 2.043
C26: H7 2.070, C20 2.852, C21 2.903, C27 2.851
C27: H6 2.052, C23 2.516, C26 2.851
Cl29: C8 3.412

Double bonds: C9=C14, C23=C27
Aromatic bonds: C2:C11, C2:C17, C4:C20, C4:C24, C11:C20, C17:C24

C8 [C@H]: H18, Cl29, C21 anticlockwise seen from C9
C26 [C@@H]: H7, C27, C20 clockwise seen from C21

SMILES: C=C[C@H](Cl)C[C@@H](C=C)c1ccccc1

Atoms in the order of the SMILES: C14, C9, C8, Cl29, C21, C26, C27, C23, C20, C11, C2, C17, C24, C4